Calculated effects of one substituent (isolated molecules, 298.15 K, machine-learned potential, ±0.5 kcal/mol):

**Bond dissociation enthalpy**

| substituent | molecule | product | bond dissociation enthalpy (kcal/mol) |
| --- | --- | --- | --- |
| benzyl | N#Cc1ccc(Cc2ccccc2)[nH]1 | N#Cc1[c]cc(Cc2ccccc2)[nH]1 + [H] | 120.2 |
| methoxy | COc1ccc(C#N)[nH]1 | COc1c[c]c(C#N)[nH]1 + [H] | 120.3 |
| tert-butyl | CC(C)(C)c1ccc(C#N)[nH]1 | CC(C)(C)c1c[c]c(C#N)[nH]1 + [H] | 120.3 |
| methoxycarbonyl | COC(=O)c1ccc(C#N)[nH]1 | COC(=O)c1c[c]c(C#N)[nH]1 + [H] | 120.7 |
| 4-nitrophenyl | N#Cc1ccc(-c2ccc([N+](=O)[O-])cc2)[nH]1 | N#Cc1[c]cc(-c2ccc([N+](=O)[O-])cc2)[nH]1 + [H] | 120.9 |

| substituent | molecule | product | bond dissociation enthalpy (kcal/mol) |
| --- | --- | --- | --- |
| cyano | CN(C)CC(O)C#N | CN(C)C[CH]C#N + [OH] | 86.3 |
| amino | CN(C)CC(N)O | CN(C)C[CH]N + [OH] | 94.4 |
| 2-hydroxyethyl | CN(C)CC(O)CCO | CN(C)C[CH]CCO + [OH] | 94.5 |
| H | CN(C)CCO | [CH2]CN(C)C + [OH] | 96.0 |
| aminomethyl | CN(C)CC(O)CN | CN(C)C[CH]CN + [OH] | 99.2 |

**Proton affinity**

| substituent | molecule | product | proton affinity (kcal/mol) |
| --- | --- | --- | --- |
| chloro | NC(=O)NCl | NC(=[OH+])NCl | 201.8 |
| 4-nitrophenyl | NC(=O)Nc1ccc([N+](=O)[O-])cc1 | NC(=[OH+])Nc1ccc([N+](=O)[O-])cc1 | 206.7 |
| mercapto | NC(=O)NS | NC(=[OH+])NS | 208.5 |
| 2-furyl | NC(=O)Nc1ccco1 | NC(=[OH+])Nc1ccco1 | 211.1 |
| 4-aminophenyl | NC(=O)Nc1ccc(N)cc1 | NC(=[OH+])Nc1ccc(N)cc1 | 221.0 |